**Interaction energies (calculated, isolated molecules, molecules kept rigid in the shapes that they have in contact, zero with the same shapes far apart, ±0.1 kcal/mol)**

CC#CC(N)=O and F, O···H:

| distance (Å) | interaction energy (kcal/mol) |
| --- | --- |
| 1.21 | -2.1 |
| 1.41 | -12.4 |
| 1.61 | -14.4 |
| 1.81 | -13.4 |
| 2.01 | -11.4 |
| 2.31 | -8.2 |
| 2.61 | -5.7 |
| 3.11 | -3.1 |
| 3.61 | -1.7 |
| 4.61 | -0.7 |
| 5.61 | -0.3 |
| 7.61 | -0.1 |

CS(C)(=O)=O and O=S=O, O···S:

| distance (Å) | interaction energy (kcal/mol) |
| --- | --- |
| 2.34 | -4.0 |
| 2.54 | -6.9 |
| 2.74 | -7.6 |
| 2.94 | -7.1 |
| 3.14 | -6.3 |
| 3.44 | -4.9 |
| 3.74 | -3.6 |
| 4.24 | -2.2 |
| 4.74 | -1.4 |
| 5.74 | -0.7 |
| 6.74 | -0.4 |
| 8.74 | -0.1 |

C=CCCCN and C#C, N···H:

| distance (Å) | interaction energy (kcal/mol) |
| --- | --- |
| 1.88 | -2.4 |
| 2.08 | -4.2 |
| 2.28 | -4.6 |
| 2.48 | -4.3 |
| 2.68 | -3.9 |
| 2.98 | -3.0 |
| 3.28 | -2.3 |
| 3.78 | -1.5 |
| 4.28 | -0.9 |
| 5.28 | -0.4 |
| 6.28 | -0.2 |
| 8.28 | -0.1 |

C/C(O)=C/N and C1CO1, H···O:

| distance (Å) | interaction energy (kcal/mol) |
| --- | --- |
| 1.73 | -1.6 |
| 1.93 | -4.6 |
| 2.13 | -5.2 |
| 2.33 | -4.9 |
| 2.53 | -4.3 |
| 2.83 | -3.3 |
| 3.13 | -2.4 |
| 3.63 | -1.5 |
| 4.13 | -0.9 |
| 5.13 | -0.4 |
| 6.13 | -0.2 |
| 8.13 | -0.1 |

F[C@@H]1CCN=N1 and CSC, N···S:

| distance (Å) | interaction energy (kcal/mol) |
| --- | --- |
| 3.11 | -3.6 |
| 3.31 | -5.4 |
| 3.51 | -5.8 |
| 3.71 | -5.6 |
| 3.91 | -5.0 |
| 4.21 | -4.0 |
| 4.51 | -3.1 |
| 5.01 | -2.0 |
| 5.51 | -1.3 |
| 6.51 | -0.6 |
| 7.51 | -0.3 |
| 9.51 | -0.1 |

C=CCN1CC1 and CO, N···H:

| distance (Å) | interaction energy (kcal/mol) |
| --- | --- |
| 1.50 | -2.9 |
| 1.70 | -7.5 |
| 1.90 | -8.5 |
| 2.10 | -8.0 |
| 2.30 | -6.9 |
| 2.60 | -5.2 |
| 2.90 | -3.8 |
| 3.40 | -2.2 |
| 3.90 | -1.3 |
| 4.90 | -0.6 |
| 5.90 | -0.3 |
| 7.90 | -0.1 |